**Bond lengths and angles of NC[C@@H](C[N+](=O)[O-])[C@H]1CO1 (calculated, isolated molecules, atoms numbered as in the SMILES, hydrogens last)**

bond    length (Å)
N1-C2   1.462
C2-C3   1.530
C3-C4   1.525
C4-N5   1.490
N5=O6   1.220
N5-O7   1.226
C3-C8   1.504
C8-C9   1.460
C9-O10  1.431
O10-C8  1.431

angle      value (degrees)
N1-C2-C3   110.9
C2-C3-C4   112.6
C2-C3-C8   111.0
C4-C3-C8   107.5
C3-C4-N5   109.4
C4-N5-O6   117.5
C4-N5-O7   117.4
O6-N5-O7   125.0
C3-C8-C9   121.0
C3-C8-O10  115.4
C9-C8-O10  59.3
C8-C9-O10  59.3
C9-O10-C8  61.4